Computed conformers (gas phase, atoms numbered as in the SMILES, hydrogens last, ±0.1 kcal/mol):

**CC(C)(C)c1cccc(NCBr)c1**

conformer	shape	ΔE (kcal/mol)
1	C1-C2-C5-C6 4°; C8-C9-N10-C11 174°; C9-N10-C11-Br12 -69°	0.00
2	C1-C2-C5-C6 -59°; C8-C9-N10-C11 174°; C9-N10-C11-Br12 -69°	0.16
3	C1-C2-C5-C6 -61°; C8-C9-N10-C11 -9°; C9-N10-C11-Br12 -69°	0.36

**C=C[C@H](CO)OC(=O)CC(=O)OC**

conformer	shape	ΔE (kcal/mol)
1	C1-C2-C3-C4 121°; C2-C3-C4-O5 -64°; C3-C4-O5-H20 -73°; C2-C3-O6-C7 -162°; C3-O6-C7-O8 10°; hydrogen bond O5-H···O11 2.05 Å	0.00
2	C1-C2-C3-C4 -11°; C2-C3-C4-O5 178°; C3-C4-O5-H20 63°; C2-C3-O6-C7 -117°; C3-O6-C7-O8 10°; hydrogen bond O5-H···O11 2.01 Å	0.40
3	C1-C2-C3-C4 -127°; C2-C3-C4-O5 180°; C3-C4-O5-H20 59°; C2-C3-O6-C7 -84°; C3-O6-C7-O8 -3°	2.11
4	C1-C2-C3-C4 -128°; C2-C3-C4-O5 179°; C3-C4-O5-H20 59°; C2-C3-O6-C7 -83°; C3-O6-C7-O8 -3°	2.14
5	C1-C2-C3-C4 116°; C2-C3-C4-O5 144°; C3-C4-O5-H20 49°; C2-C3-O6-C7 -167°; C3-O6-C7-O8 -4°; hydrogen bond O5-H···O8 1.94 Å	2.64

**CC(C)(C)[C@H]1[C@@H]2CCCC[C@H]2NC[C@H]1C(N)=O**

conformer	shape	ΔE (kcal/mol)
1	C1-C2-C5-C6 78°; C13-C14-C15-N16 46°; C14-C15-N16-H42 -13°; C2 on C5 equatorial; C7 on C6 equatorial; C10 on C11 equatorial; C15 on C14 axial; C5 on C6 equatorial; N12 on C11 equatorial; hydrogen bond N16-H···N12 2.00 Å	0.00
2	C1-C2-C5-C6 88°; C13-C14-C15-N16 -79°; C14-C15-N16-H42 9°; C2 on C5 equatorial; C7 on C6 equatorial; C10 on C11 equatorial; C15 on C14 axial; C5 on C6 equatorial; N12 on C11 equatorial	5.03
3	C1-C2-C5-C6 75°; C13-C14-C15-N16 50°; C14-C15-N16-H42 -170°; hydrogen bond N16-H···N12 1.99 Å	5.95

**CC(C)(C)[C@H]1[C@@H]2CCCC[C@@H]2NC[C@H]1C(N)=O**

conformer	shape	ΔE (kcal/mol)
1	C1-C2-C5-C6 -166°; C13-C14-C15-N16 46°; C14-C15-N16-H42 -171°; C2 on C5 equatorial; C7 on C6 equatorial; C10 on C11 axial; C15 on C14 axial; C5 on C6 axial; N12 on C11 equatorial; hydrogen bond N16-H···N12 2.00 Å	0.00
2	C1-C2-C5-C6 -158°; C13-C14-C15-N16 -81°; C14-C15-N16-H42 169°; C2 on C5 equatorial; C7 on C6 equatorial; C10 on C11 axial; C15 on C14 axial; C5 on C6 axial; N12 on C11 equatorial	5.59
3	C1-C2-C5-C6 -165°; C13-C14-C15-N16 -105°; C14-C15-N16-H42 1°; hydrogen bond N12-H···O17 2.30 Å	7.60

**C#C[C@H]1OC[C@](F)([C@H](O)OC(=O)c2cnoc2)[C@@H]1F**

conformer	shape	ΔE (kcal/mol)
1	C5-C6-C8-O9 179°; C6-C8-O9-H25 170°; C6-C8-O10-C11 -174°; C8-O10-C11-O12 -1°; O10-C11-C13-C14 3°; hydrogen bond O9-H···O12 2.21 Å	0.00
2	C5-C6-C8-O9 68°; C6-C8-O9-H25 169°; C6-C8-O10-C11 -171°; C8-O10-C11-O12 -4°; O10-C11-C13-C14 0°	0.26
3	C5-C6-C8-O9 173°; C6-C8-O9-H25 -50°; C6-C8-O10-C11 -108°; C8-O10-C11-O12 7°; O10-C11-C13-C14 3°	1.30
4	C5-C6-C8-O9 57°; C6-C8-O9-H25 168°; C6-C8-O10-C11 -174°; C8-O10-C11-O12 -3°; O10-C11-C13-C14 -4°; hydrogen bond O9-H···O12 2.22 Å	2.24
5	C5-C6-C8-O9 173°; C6-C8-O9-H25 -64°; C6-C8-O10-C11 84°; C8-O10-C11-O12 0°; O10-C11-C13-C14 0°; hydrogen bond O9-H···O12 2.01 Å	2.81

**C#C[C@H]1OC[C@](F)([C@@H](O)OC(=O)c2cnoc2)[C@@H]1F**

conformer	shape	ΔE (kcal/mol)
1	C5-C6-C8-O9 -55°; C6-C8-O9-H25 -167°; C6-C8-O10-C11 174°; C8-O10-C11-O12 4°; O10-C11-C13-C14 -176°; hydrogen bond O9-H···O12 2.22 Å	0.00
2	C5-C6-C8-O9 59°; C6-C8-O9-H25 -171°; C6-C8-O10-C11 174°; C8-O10-C11-O12 2°; O10-C11-C13-C14 -3°; hydrogen bond O9-H···O12 2.19 Å	0.60
3	C5-C6-C8-O9 67°; C6-C8-O9-H25 51°; C6-C8-O10-C11 152°; C8-O10-C11-O12 -4°; O10-C11-C13-C14 178°	1.41
4	C5-C6-C8-O9 67°; C6-C8-O9-H25 51°; C6-C8-O10-C11 151°; C8-O10-C11-O12 -4°; O10-C11-C13-C14 178°	1.44